# Computed isomers (isolated molecules, 298.15 K)

## C6H9NO3 (±0.2 kcal/mol)

| isomer | relative enthalpy (kcal/mol) |
| --- | --- |
| COC(=O)/C=C(\C)C(N)=O | 0.1 |
| COC(=O)/C=C(/C)C(N)=O | 0.0 |

## C11H19N3O4 (±0.8 kcal/mol)

| isomer | relative enthalpy (kcal/mol) |
| --- | --- |
| O=C(O)ON[C@@]12CCNCCC[C@@H]1C[C@@H]2/C=N\O | 31.1 |
| CC(C)O[C@@H]1[C@@H](N)[C@@H](O)c2oc(NO)nc2[C@@H]1C | 0.0 |

## C12H18N5O2PS (±0.3 kcal/mol)

| isomer | relative enthalpy (kcal/mol) |
| --- | --- |
| CP(C)[C@@H]1Cc2nc(NC(=O)N[C@@H]3CNCS3)nc(O)c21 | 0.7 |
| CP(C)[C@@H]1Cc2nc(NC(=O)N[C@H]3CNCS3)nc(O)c21 | 0.0 |